Reaction energies, computed (isolated molecules, 298.15 K, ±0.02 eV):

| reaction | ΔH (eV) | Gibbs energy of reaction (eV) | log10 K |
| --- | --- | --- | --- |
| C=C(C)C(C)(O)O + Cl ⇌ CC(O)(O)C(C)(C)Cl | -0.775 | -0.277 | 4.7 |
| C=C(C)C(C)(O)O + BrBr ⇌ CC(O)(O)C(C)(Br)CBr | -1.203 | -0.681 | 11.5 |
| C=C(C)C(C)(O)O + ClCl ⇌ C=C(CCl)C(C)(O)O + Cl | -1.164 | -1.140 | 19.3 |
| C=C(C)C(C)(O)O ⇌ C=C(C)C(=C)O + O | 0.592 | 0.106 | -1.8 |
| C=C(C)C(C)(O)O + O ⇌ CC(CO)C(C)(O)O | -0.427 | 0.077 | -1.3 |
| C=C(C)C(C)(O)O + Cl ⇌ CC(CCl)C(C)(O)O | -0.631 | -0.151 | 2.5 |
| C=C(C)C(C)(O)O + [H][H] ⇌ CC(C)C(C)(O)O | -1.278 | -0.898 | 15.2 |
| C=C(C)C(C)(O)O + ClCl ⇌ C=C(C)C(O)(O)CCl + Cl | -1.211 | -1.183 | 20.0 |